# Bond lengths and angles, calculated (isolated molecules, atoms numbered as in the SMILES, hydrogens last)

## C=CO[C@H]([SiH3])/C=C/[S@@](C)=O

bond,length (Å)
C1=C2,1.332
C2-O3,1.362
O3-C4,1.426
C4-Si5,1.899
C4-C6,1.492
C6=C7,1.330
C7-S8,1.773
S8-C9,1.799
S8=O10,1.481
C1-H11,1.078
C1-H12,1.078
C2-H13,1.080
C4-H14,1.096
Si5-H15,1.473
Si5-H16,1.473
Si5-H17,1.475
C6-H18,1.087
C7-H19,1.083
C9-H20,1.089
C9-H21,1.087
C9-H22,1.088

angle,value (degrees)
C1-C2-O3,127.9
C2-O3-C4,117.1
O3-C4-Si5,105.1
O3-C4-C6,113.7
Si5-C4-C6,110.3
C4-C6-C7,124.8
C6-C7-S8,118.7
C7-S8-C9,95.8
C7-S8-O10,107.2
C9-S8-O10,106.7

## C=CO[C@H]([SiH3])/C=C\[S@@](C)=O

bond,length (Å)
C1=C2,1.333
C2-O3,1.360
O3-C4,1.433
C4-Si5,1.895
C4-C6,1.496
C6=C7,1.337
C7-S8,1.769
S8-C9,1.799
S8=O10,1.483
C1-H11,1.078
C1-H12,1.078
C2-H13,1.080
C4-H14,1.090
Si5-H15,1.476
Si5-H16,1.473
Si5-H17,1.474
C6-H18,1.086
C7-H19,1.084
C9-H20,1.089
C9-H21,1.087
C9-H22,1.087

angle,value (degrees)
C1-C2-O3,127.8
C2-O3-C4,116.0
O3-C4-Si5,105.1
O3-C4-C6,109.9
Si5-C4-C6,111.0
C4-C6-C7,129.5
C6-C7-S8,126.1
C7-S8-C9,96.4
C7-S8-O10,109.2
C9-S8-O10,106.9

## COc1cc(O)c(C(C)(C)C)o1

bond,length (Å)
C1-O2,1.420
O2-C3,1.333
C3:C4,1.356
C4:C5,1.437
C5-O6,1.362
C5:C7,1.359
C7-C8,1.497
C8-C9,1.527
C8-C10,1.532
C8-C11,1.532
C7:O12,1.394
O12:C3,1.338
C1-H13,1.090
C1-H14,1.084
C1-H15,1.091
C4-H16,1.074
O6-H17,0.958
C9-H18,1.092
C9-H19,1.090
C9-H20,1.092
C10-H21,1.091
C10-H22,1.089
C10-H23,1.090
C11-H24,1.091
C11-H25,1.090
C11-H26,1.089

angle,value (degrees)
C1-O2-C3,113.2
O2-C3-C4,134.2
O2-C3-O12,113.5
C4-C3-O12,112.4
C3-C4-C5,104.2
C4-C5-O6,120.5
C4-C5-C7,108.4
O6-C5-C7,131.1
C5-C7-C8,137.4
C5-C7-O12,107.8
C8-C7-O12,114.9
C7-C8-C9,110.1
C7-C8-C10,109.6
C7-C8-C11,109.7

## CC(=O)O[C@H]1C[C@@H]1C1CC1

bond,length (Å)
C1-C2,1.499
C2=O3,1.203
C2-O4,1.350
O4-C5,1.415
C5-C6,1.487
C6-C7,1.515
C7-C8,1.490
C8-C9,1.503
C9-C10,1.504
C7-C5,1.490
C10-C8,1.503
C1-H11,1.088
C1-H12,1.084
C1-H13,1.087
C5-H14,1.079
C6-H15,1.080
C6-H16,1.079
C7-H17,1.083
C8-H18,1.082
C9-H19,1.079
C9-H20,1.080
C10-H21,1.079
C10-H22,1.080

angle,value (degrees)
C1-C2-O3,125.6
C1-C2-O4,110.9
O3-C2-O4,123.4
C2-O4-C5,114.3
O4-C5-C6,115.3
O4-C5-C7,117.4
C6-C5-C7,61.2
C5-C6-C7,59.5
C6-C7-C8,122.1
C6-C7-C5,59.3
C8-C7-C5,121.9
C7-C8-C9,121.7
C7-C8-C10,119.5
C9-C8-C10,60.1

## c1nc(CC[C@H]2C[C@@H]3CCCSS[C@H]3CN2)co1

bond,length (Å)
C1:N2,1.289
N2:C3,1.398
C3-C4,1.488
C4-C5,1.528
C5-C6,1.519
C6-C7,1.538
C7-C8,1.539
C8-C9,1.531
C9-C10,1.534
C10-C11,1.521
C11-S12,1.823
S12-S13,2.027
S13-C14,1.821
C14-C15,1.547
C15-N16,1.460
C3:C17,1.351
C17:O18,1.370
O18:C1,1.348
N16-C6,1.461
C14-C8,1.524
C1-H19,1.075
C4-H20,1.091
C4-H21,1.089
C5-H22,1.092
C5-H23,1.094
C6-H24,1.094
C7-H25,1.094
C7-H26,1.094
C8-H27,1.097
C9-H28,1.094
C9-H29,1.093
C10-H30,1.090
C10-H31,1.092
C11-H32,1.092
C11-H33,1.089
C14-H34,1.093
C15-H35,1.092
C15-H36,1.091
N16-H37,1.013
C17-H38,1.073

angle,value (degrees)
N2-C1-O18,115.1
C1-N2-C3,104.3
N2-C3-C4,121.8
N2-C3-C17,108.2
C4-C3-C17,129.9
C3-C4-C5,111.9
C4-C5-C6,113.5
C5-C6-C7,111.5
C5-C6-N16,110.7
C7-C6-N16,111.9
C6-C7-C8,112.8
C7-C8-C9,109.4
C7-C8-C14,107.6
C9-C8-C14,116.3

## c1nc(CC[C@H]2C[C@@H]3CCCSS[C@@H]3CN2)co1

bond,length (Å)
C1:N2,1.289
N2:C3,1.399
C3-C4,1.490
C4-C5,1.534
C5-C6,1.522
C6-C7,1.526
C7-C8,1.536
C8-C9,1.535
C9-C10,1.532
C10-C11,1.518
C11-S12,1.843
S12-S13,2.023
S13-C14,1.827
C14-C15,1.522
C15-N16,1.460
C3:C17,1.351
C17:O18,1.370
O18:C1,1.346
N16-C6,1.461
C14-C8,1.530
C1-H19,1.075
C4-H20,1.090
C4-H21,1.091
C5-H22,1.093
C5-H23,1.092
C6-H24,1.101
C7-H25,1.093
C7-H26,1.093
C8-H27,1.092
C9-H28,1.094
C9-H29,1.092
C10-H30,1.093
C10-H31,1.089
C11-H32,1.091
C11-H33,1.089
C14-H34,1.091
C15-H35,1.100
C15-H36,1.091
N16-H37,1.013
C17-H38,1.073

angle,value (degrees)
N2-C1-O18,114.9
C1-N2-C3,104.5
N2-C3-C4,121.4
N2-C3-C17,108.0
C4-C3-C17,130.5
C3-C4-C5,113.7
C4-C5-C6,115.1
C5-C6-C7,109.9
C5-C6-N16,110.4
C7-C6-N16,109.1
C6-C7-C8,113.2
C7-C8-C9,110.3
C7-C8-C14,106.5
C9-C8-C14,117.1